# Computed bonds broken and formed (gas phase, 298.15 K, bond dissociation enthalpies in kJ/mol, ±2 kJ/mol)

NCCCCC[N+](=O)[O-] + F → NCCF + CCC[N+](=O)[O-]
Broken: C-C in NCCCCC[N+](=O)[O-] 375.6, F-H in F 570.3
Formed: C-F in NCCF 476.5, C-H in CCC[N+](=O)[O-] 427.2
ΔH = 945.9 - 903.7 = 42.2 kJ/mol

O=C(CCCCCl)OO + O → O=C(CO)OO + CCCCl
Broken: C-C in O=C(CCCCCl)OO 362.7, O-H in O 496.4
Formed: C-O in O=C(CO)OO 371.6, C-H in CCCCl 426.2
ΔH = 859.1 - 797.8 = 61.3 kJ/mol

O=C(O)CCCCS + CCl → C + O=C(O)CC(Cl)CCS
Broken: H-C in O=C(O)CCCCS 415.1, C-Cl in CCl 349.7
Formed: H-C in C 438.0, C-Cl in O=C(O)CC(Cl)CCS 355.1
ΔH = 764.8 - 793.1 = -28.3 kJ/mol